Calculated reaction energies (isolated molecules, 298.15 K, from a machine-learned potential, ±3 kJ/mol)

reaction	heat of reaction (kJ/mol)	Gibbs energy of reaction (kJ/mol)
CSc1c(O)cccc1OC(C)=O + methane (C) → ethane (CC) + CSc1c(O)cccc1OC=O	44.8	43.5
CSc1c(O)cccc1OC(C)=O + nitric acid (O[N+](=O)[O-]) → CSc1c(OC(C)=O)ccc([N+](=O)[O-])c1O + water (O)	-122.3	-114.4
CSc1c(O)cccc1OC(C)=O + chlorine (ClCl) → CC(=O)Oc1cccc(O)c1SCCl + hydrogen chloride (Cl)	-111.4	-108.7
CSc1c(O)cccc1OC(C)=O + water (O) → acetic acid (CC(=O)O) + CSc1c(O)cccc1O	-16.3	-23.8
CSc1cccc(C(C)(C)C)c1C=O + nitric acid (O[N+](=O)[O-]) → CSc1c([N+](=O)[O-])ccc(C(C)(C)C)c1C=O + water (O)	-106.3	-100.0
CSc1cccc(C(C)(C)C)c1C=O + hydrogen peroxide (OO) → CSc1cccc(C(C)(C)C)c1C(=O)O + water (O)	-362.2	-356.2
CSc1cccc(C(C)(C)C)c1C=O + methane (C) → formaldehyde (C=O) + CSc1cccc(C(C)(C)C)c1C	49.0	42.8
CSc1cccc(C(C)(C)C)c1C=O + chlorine (ClCl) → CSc1cccc(C(C)(C)CCl)c1C=O + hydrogen chloride (Cl)	-121.0	-117.9